## Geometry, computed (gas phase, Å, at the energy minimum)

18
C5H10N2O
H 1.3449 -0.2310 -2.3138
H -1.7411 -1.4465 1.6398
H -0.7486 1.8424 1.1376
N -1.2895 0.0582 0.2611
C -1.4746 -1.3359 0.5883
H 0.6665 1.5796 -0.8633
C -0.2900 0.8789 0.9208
N -2.1031 0.5667 -0.6512
H 2.1164 -0.7140 0.6092
H -0.5647 -1.8979 0.3856
H -0.0410 0.3809 1.8577
O -1.9196 1.7549 -0.8983
H 1.6199 1.7659 0.6056
C 1.6739 -0.1935 -0.2354
H 2.2963 -1.6574 -1.6203
C 0.9590 1.0863 0.0623
C 1.7764 -0.7251 -1.4527
H -2.2814 -1.7124 -0.0331

Structure: C=CCCN(C)N=O

19
C5H10N2O2
H 2.3054 2.1125 0.5990
C -0.0760 -1.0722 -0.4666
C -0.7776 -0.9429 0.8664
H 1.7071 -0.4713 -1.4926
H 0.7422 1.7882 1.3743
H 0.1861 -2.1266 -0.5959
H -0.7705 -0.8325 -1.2716
C 1.2250 2.1043 0.4540
O 0.1924 0.9732 -2.6497
C 1.1745 -0.2160 -0.5772
N 0.4027 1.7604 -1.7289
N 0.8696 1.2048 -0.6233
H 1.8194 -0.3725 0.2837
O -0.2623 -0.3779 1.8079
H -2.1631 -2.5467 0.5132
C -2.1499 -1.5522 0.9578
H -2.4712 -1.5944 1.9935
H -2.8452 -0.9353 0.3866
H 0.8915 3.0973 0.1695

Structure: CC(=O)CCN(C)N=O

18
C4H9N3O2
O -1.8284 -1.8477 -0.8344
N 0.7574 -0.7064 -0.3617
C 1.3515 -0.0291 0.6636
H -1.1658 1.9683 0.4375
C -0.1073 -0.0094 -1.2725
N -2.2701 -0.7413 -0.5256
H -2.8514 1.4968 0.0799
H 1.9399 -0.5317 2.6373
H 0.6299 -1.6998 -0.2873
C 2.1476 -0.8695 1.6263
H 3.2057 -0.7083 1.4281
N -1.4264 0.2553 -0.7220
H -0.2274 -0.6151 -2.1662
H 1.9324 -1.9317 1.5390
H -1.8493 2.2531 -1.1759
H 0.3360 0.9519 -1.5111
C -1.8452 1.5818 -0.3185
O 1.2709 1.1828 0.7635

Structure: CC(=O)NCN(C)N=O

17
C4H10N2O
H 0.1361 -0.1107 2.8975
C 0.1670 0.3456 1.9109
H 0.5361 -1.6761 -0.7843
C 0.8279 -0.7582 -0.2763
H -0.8460 1.4465 -2.3823
H 1.3525 0.3107 -2.0390
H 0.9779 1.3485 -0.6825
N -1.0625 -1.4793 0.9473
H -1.0817 -0.2969 -2.2481
C 0.6638 0.4409 -1.2024
C -0.7618 0.5950 -1.7099
H 1.1289 0.8205 1.7427
H 1.8664 -0.8564 0.0439
H -0.6308 1.0869 1.8602
N -0.0135 -0.6739 0.8997
O -1.8012 -1.2902 1.9089
H -1.4588 0.7471 -0.8864

Structure: CCCN(C)N=O